# Isomers (computed, gas phase, 298.15 K, ±0.011 eV)

## C15H26N4O3S

isomer: ΔH relative to the lowest isomer listed (eV)
CC1(C)CC[C@@H](NC(=O)[C@H]2CC[C@@H]3C[C@@H]([N+](=O)[O-])CN[C@H]3N2)S1: 0.000
CC1(C)CC[C@@H](NC(=O)[C@@H]2CC[C@H]3C[C@@H]([N+](=O)[O-])CN[C@@H]3N2)S1: 0.023
CC1(C)CC[C@@H](NC(=O)[C@@H]2CC[C@H]3C[C@H]([N+](=O)[O-])CN[C@H]3N2)S1: 0.111
CC1(C)CC[C@@H](NC(=O)[C@@H]2CC[C@@H]3C[C@@H]([N+](=O)[O-])CN[C@@H]3N2)S1: 0.267

## C14H15NO2

CC(C)/C(O)=C/C(=O)Cc1ccc(C#N)cc1: 0.000
CC(C)/C(O)=C\C(=O)Cc1ccc(C#N)cc1: 0.458

## C6H8BNO6

CC(=O)O[C@@H]1C(=O)NC(=O)[C@@H]1B(O)O: 0.000
CC(=O)O[C@@H]1C(=O)NC(=O)[C@H]1B(O)O: 0.017

## C10H10N2

C#CC[C@@H]1N[C@H]1c1ccncc1: 0.000
C#CC[C@@H]1N[C@@H]1c1ccncc1: 0.041